Bond lengths and angles of C=CCC(=O)O/N=C\c1ccco1, computed (gas phase, atoms numbered as in the SMILES, hydrogens last)

| bond | length (Å) |
| --- | --- |
| C1=C2 | 1.330 |
| C2-C3 | 1.495 |
| C3-C4 | 1.507 |
| C4=O5 | 1.196 |
| C4-O6 | 1.374 |
| O6-N7 | 1.408 |
| N7=C8 | 1.283 |
| C8-C9 | 1.440 |
| C9:C10 | 1.368 |
| C10:C11 | 1.424 |
| C11:C12 | 1.358 |
| C12:O13 | 1.351 |
| O13:C9 | 1.371 |
| C1-H14 | 1.080 |
| C1-H15 | 1.082 |
| C2-H16 | 1.082 |
| C3-H17 | 1.089 |
| C3-H18 | 1.092 |
| C8-H19 | 1.082 |
| C10-H20 | 1.073 |
| C11-H21 | 1.075 |
| C12-H22 | 1.074 |

| angle | value (degrees) |
| --- | --- |
| C1-C2-C3 | 123.3 |
| C2-C3-C4 | 111.2 |
| C3-C4-O5 | 125.7 |
| C3-C4-O6 | 117.7 |
| O5-C4-O6 | 116.6 |
| C4-O6-N7 | 114.0 |
| O6-N7-C8 | 109.8 |
| N7-C8-C9 | 129.3 |
| C8-C9-C10 | 136.5 |
| C8-C9-O13 | 113.7 |
| C10-C9-O13 | 109.9 |
| C9-C10-C11 | 106.2 |
| C10-C11-C12 | 106.3 |
| C11-C12-O13 | 110.9 |